Computed isomers of C10H11ClOS2 (isolated molecules, 298.15 K, from a machine-learned potential, ±3 kJ/mol)

isomer: enthalpy above the lowest of these (kJ/mol)
Clc1ccc(CSSC[C@H]2CO2)cc1: 111
CSCC(=O)SCc1ccc(Cl)cc1: 0